# Bond dissociation enthalpy by substituent, calculated (gas phase, 298.15 K, from a machine-learned potential, ±0.7 kcal/mol)

| substituent | molecule | product | bond dissociation enthalpy (kcal/mol) |
| --- | --- | --- | --- |
| bromo | CC(C)(C)COC(=O)c1cccc(Br)c1 | CC(C)(C)CO[C]=O + Brc1c[c]ccc1 | 107.3 |
| mercapto | CC(C)(C)COC(=O)c1cccc(S)c1 | CC(C)(C)CO[C]=O + Sc1c[c]ccc1 | 107.4 |
| formyl | CC(C)(C)COC(=O)c1cccc(C=O)c1 | CC(C)(C)CO[C]=O + O=Cc1c[c]ccc1 | 107.5 |
| cyano | CC(C)(C)COC(=O)c1cccc(C#N)c1 | CC(C)(C)CO[C]=O + N#Cc1c[c]ccc1 | 107.6 |
| isopropyl | CC(C)c1cccc(C(=O)OCC(C)(C)C)c1 | CC(C)c1c[c]ccc1 + CC(C)(C)CO[C]=O | 107.7 |
| methylsulfonyl | CC(C)(C)COC(=O)c1cccc(S(C)(=O)=O)c1 | CC(C)(C)CO[C]=O + CS(=O)(=O)c1c[c]ccc1 | 107.7 |
| trifluoromethyl | CC(C)(C)COC(=O)c1cccc(C(F)(F)F)c1 | CC(C)(C)CO[C]=O + FC(F)(F)c1c[c]ccc1 | 107.7 |
| tert-butyl | CC(C)(C)COC(=O)c1cccc(C(C)(C)C)c1 | CC(C)(C)CO[C]=O + CC(C)(C)c1c[c]ccc1 | 107.7 |
| cyclopropyl | CC(C)(C)COC(=O)c1cccc(C2CC2)c1 | CC(C)(C)CO[C]=O + [c]1cccc(C2CC2)c1 | 107.8 |
| hydroxy | CC(C)(C)COC(=O)c1cccc(O)c1 | CC(C)(C)CO[C]=O + Oc1c[c]ccc1 | 107.8 |
| methoxy | COc1cccc(C(=O)OCC(C)(C)C)c1 | COc1c[c]ccc1 + CC(C)(C)CO[C]=O | 107.8 |
| acetamido | CC(=O)Nc1cccc(C(=O)OCC(C)(C)C)c1 | CC(=O)Nc1c[c]ccc1 + CC(C)(C)CO[C]=O | 107.9 |